## Computed isomers (isolated molecules, 298.15 K)

### C10H10O2S (±2 kJ/mol)

isomer: relative enthalpy (kJ/mol)
O=C(O)CC(=S)Cc1ccccc1: 0
CC#C[C@@H](O)C(=O)Cc1cccs1: 209

### C11H12N2O2 (±1 kJ/mol)

CC(=O)N[C@@H](C=O)/C=C/c1ccncc1: 0
CC(=O)N[C@@H](C=O)/C=C\c1ccncc1: 3

### C6H14BrN (±1.5 kJ/mol)

CC(C)(C)C[C@@H](N)Br: 0
CC(C)C[C@@H](Br)CN: 19
CC(C)C[C@@H](N)CBr: 22
CN(C)CC(C)(C)Br: 64
CC[C@@H](Br)CN(C)C: 73
C[C@@H](CBr)CN(C)C: 74

### C9H9NO3 (±1 kJ/mol)

O=[N+]([O-])/C=C(\O)Cc1ccccc1: 0
O=[N+]([O-])/C=C(/O)Cc1ccccc1: 37

### C16H20BN3O4 (±1.4 kJ/mol)

O=[N+]([O-])[C@@H](OB(O)c1cc[nH]n1)[C@@H]1CCCc2ccccc2CC1: 0
O=[N+]([O-])[C@@H](OB(O)c1cc[nH]n1)[C@H]1CCCc2ccccc2CC1: 22

### C12H14N6O5 (±1.4 kJ/mol)

C#CO[C@@]1([N+](=O)[O-])O[C@@H](C(N)=O)C[C@]1(N)CNc1ccncn1: 0
C#CO[C@@]1([N+](=O)[O-])O[C@H](C(N)=O)C[C@@]1(N)CNc1ccncn1: 4
C#CO[C@@]1([N+](=O)[O-])O[C@@H](C(N)=O)C[C@@]1(N)CNc1ccncn1: 5
C#CO[C@@]1([N+](=O)[O-])O[C@H](C(N)=O)C[C@]1(N)CNc1ccncn1: 9

### C11H15O4P (±1.1 kJ/mol)

O=P(O)(O)OC/C=C/CCc1ccccc1: 0
O=P(O)(O)OC/C=C\CCc1ccccc1: 8

### C13H16N6O3S (±1.4 kJ/mol)

CN(c1cncnc1)[C@@H]1C[C@@H](CO)c2ncnc(S(N)(=O)=O)c21: 0
CN(c1cncnc1)[C@@H]1C[C@H](CO)c2ncnc(S(N)(=O)=O)c21: 3